Calculated reaction thermochemistry (gas phase, 298.15 K, ±0.8 kcal/mol)

reaction: type; heat of reaction (kcal/mol); Gibbs energy of reaction (kcal/mol); log10 K
O=CN1CCN(c2ccccc2)CC1 + ClCl (chlorine) = O=CN1CCN(c2ccc(Cl)cc2)CC1 + Cl (hydrogen chloride): chlorination of the aromatic ring; -24.9; -24.8; 18.2
CSc1c[nH]c(NC(C)=O)n1 + O[N+](=O)[O-] (nitric acid) = CSc1nc(NC(C)=O)[nH]c1[N+](=O)[O-] + O (water): nitration of the aromatic ring with nitric acid; -29.9; -28.2; 20.7